Calculated binding of pairs of molecules (isolated molecules, best geometry found, against the relaxed molecules far apart, ±0.1 kcal/mol)

| pair | energy gained on contact (kcal/mol) | closest contact |
| --- | --- | --- |
| O with C1CCCC1 | 1.7 | H···H 2.18 Å |

18
O and C1CCCC1, energy gained on contact 1.7 kcal/mol
O 0.19 -0.03 2.84
H 0.46 -0.46 3.65
H 0.71 -0.45 2.16
C 0.81 0.97 -0.35
C -0.72 1.16 -0.38
C -1.24 -0.07 -1.11
C -0.37 -1.19 -0.54
C 1.03 -0.56 -0.51
H 1.23 1.35 0.58
H 1.28 1.50 -1.17
H -1.01 2.10 -0.85
H -1.11 1.17 0.64
H -2.31 -0.24 -0.96
H -1.07 0.02 -2.18
H -0.40 -2.11 -1.12
H -0.70 -1.42 0.47
H 1.55 -0.76 -1.45
H 1.67 -0.98 0.27